Conformers, calculated (gas phase, atoms numbered as in the SMILES, hydrogens last, machine-learned potential, ±0.004 eV):

**CC(=O)Nc1ccc2cc(Br)oc2c1**

conformer: shape | ΔE (eV)
- 1: C1-C2-N4-C5 178°; C2-N4-C5-C6 -178° | 0.000
- 2: C1-C2-N4-C5 178°; C2-N4-C5-C6 2° | 0.033
- 3: C1-C2-N4-C5 -3°; C2-N4-C5-C6 55° | 0.125
- 4: C1-C2-N4-C5 0°; C2-N4-C5-C6 -180° | 0.171

**CC(=O)Nc1ccc2cc(C#N)oc2c1**

- 1: C1-C2-N4-C5 -177°; C2-N4-C5-C6 178° | 0.000
- 2: C1-C2-N4-C5 177°; C2-N4-C5-C6 3° | 0.031
- 3: C1-C2-N4-C5 -2°; C2-N4-C5-C6 -138° | 0.141
- 4: C1-C2-N4-C5 -3°; C2-N4-C5-C6 51° | 0.152

**CC(=O)Nc1ccc2cc(C(C)(C)C)oc2c1**

- 1: C1-C2-N4-C5 177°; C2-N4-C5-C6 179°; C9-C10-C11-C12 -120° | 0.000
- 2: C1-C2-N4-C5 -177°; C2-N4-C5-C6 -2°; C9-C10-C11-C12 119° | 0.038

**CC(=O)Nc1ccc2cc(C(C)=O)oc2c1**

- 1: C1-C2-N4-C5 -178°; C2-N4-C5-C6 178°; C9-C10-C11-C12 180° | 0.000
- 2: C1-C2-N4-C5 180°; C2-N4-C5-C6 0°; C9-C10-C11-C12 -180° | 0.045
- 3: C1-C2-N4-C5 178°; C2-N4-C5-C6 -178°; C9-C10-C11-C12 0° | 0.074
- 4: C1-C2-N4-C5 -178°; C2-N4-C5-C6 -2°; C9-C10-C11-C12 0° | 0.089
- 5: C1-C2-N4-C5 0°; C2-N4-C5-C6 179°; C9-C10-C11-C12 180° | 0.179

**CC(=O)Nc1ccc2cc(C3CC3)oc2c1**

- 1: C1-C2-N4-C5 -177°; C2-N4-C5-C6 176°; C9-C10-C11-C12 -87° | 0.000
- 2: C1-C2-N4-C5 177°; C2-N4-C5-C6 1°; C9-C10-C11-C12 -145° | 0.002
- 3: C1-C2-N4-C5 -176°; C2-N4-C5-C6 173°; C9-C10-C11-C12 -21° | 0.004
- 4: C1-C2-N4-C5 -177°; C2-N4-C5-C6 -10°; C9-C10-C11-C12 -88° | 0.033
- 5: C1-C2-N4-C5 177°; C2-N4-C5-C6 2°; C9-C10-C11-C12 35° | 0.068

**CC(=O)Nc1ccc2cc(N)oc2c1**

- 1: C1-C2-N4-C5 -177°; C2-N4-C5-C6 176°; C9-C10-N11-H22 -153° | 0.000
- 2: C1-C2-N4-C5 -177°; C2-N4-C5-C6 -3°; C9-C10-N11-H22 22° | 0.040
- 3: C1-C2-N4-C5 1°; C2-N4-C5-C6 -61°; C9-C10-N11-H22 -153° | 0.097
- 4: C1-C2-N4-C5 0°; C2-N4-C5-C6 177°; C9-C10-N11-H22 21° | 0.169